**Computed tautomers (isolated molecules, 298.15 K, ±1.7 kJ/mol)**

tautomer A,tautomer B,ΔH (A to B) (kJ/mol),ΔG (A to B) (kJ/mol),B at equilibrium (%)
CN(C)CC=CC(=N)O,CN(C)CC=CC(N)=O,-45,-43,>99